Computed electron affinities of radicals (gas phase, 298.15 K, from a machine-learned potential, ±0.5 kcal/mol)

radical: anion; electron affinity (kcal/mol)
[O]B(O)C1CC(CO)C1: [O-]B(O)C1CC(CO)C1; 75.5